## Bonds broken and formed (calculated, gas phase, 298.15 K, bond dissociation enthalpies in kJ/mol, machine-learned potential, ±2 kJ/mol)

COC=CC1CCC1 + methane (C) -> CCOC=CC1CCC1 + hydrogen ([H][H]); broken C-H in COC=CC1CCC1 411, C-H in methane (C) 438; formed C-C in CCOC=CC1CCC1 374, H-H in hydrogen ([H][H]) 435; ΔH 849 - 809 = 40 kJ/mol